Bond dissociation enthalpies (computed, isolated molecules, 298.15 K, ±2 kJ/mol):

**CC1C(=O)NC(=O)C1c1ccc([N+](=O)[O-])cc1**

bond: radicals formed | bond dissociation enthalpy (kJ/mol)
N-H: CC1C(=O)[N]C(=O)C1c1ccc([N+](=O)[O-])cc1 + [H] (hydrogen atom) | 513.1
C-H: CC1C(=O)NC(=O)C1c1c[c]c([N+](=O)[O-])cc1 + [H] (hydrogen atom) | 484.3
C-H: CC1C(=O)NC(=O)C1c1[c]cc([N+](=O)[O-])cc1 + [H] (hydrogen atom) | 471.5
C-H: [CH2]C1C(=O)NC(=O)C1c1ccc([N+](=O)[O-])cc1 + [H] (hydrogen atom) | 428.8
C-C: CC1[CH]C(=O)NC1=O + O=[N+]([O-])c1cc[c]cc1 | 405.8
C-H: C[C]1C(=O)NC(=O)C1c1ccc([N+](=O)[O-])cc1 + [H] (hydrogen atom) | 377.9
C-C: [CH3] (methyl radical) + O=C1[CH]C(c2ccc([N+](=O)[O-])cc2)C(=O)N1 | 358.2
C-H: CC1[C](c2ccc([N+](=O)[O-])cc2)C(=O)NC1=O + [H] (hydrogen atom) | 343.6
C-N: CC1C(=O)NC(=O)C1c1cc[c]cc1 + O=[N+][O-] | 307.0

**N#CCCC(=O)NCC(=O)O**

C-C: [C]#N + [CH2]CC(=O)NCC(=O)O | 506.8
O-H: N#CCCC(=O)NCC([O])=O + [H] (hydrogen atom) | 468.8
C-O: N#CCCC(=O)NC[C]=O + [OH] (hydroxyl radical) | 463.5
N-H: N#CCCC(=O)[N]CC(=O)O + [H] (hydrogen atom) | 455.8
C-N: N#CCC[C]=O + [NH]CC(=O)O | 411.3
C-H: N#CC[CH]C(=O)NCC(=O)O + [H] (hydrogen atom) | 401.4
C-H: N#C[CH]CC(=O)NCC(=O)O + [H] (hydrogen atom) | 390.8
C-N: N#CCCC([NH])=O + [CH2]C(=O)O | 389.9
C-C: [CH2]CC#N + O=[C]NCC(=O)O | 375.6
C-C: [CH2]NC(=O)CCC#N + O=[C]O | 362.1
C-H: N#CCCC(=O)N[CH]C(=O)O + [H] (hydrogen atom) | 356.4
C-C: [CH2]C#N + [CH2]C(=O)NCC(=O)O | 333.9